Calculated torsional energies (gas phase, the rest relaxed at each angle, atoms numbered as in the SMILES, hydrogens last, from a machine-learned potential, ±0.1 kcal/mol)

C=C[C@@H]1C=N1

C1-C2-C3-C4 angle (degrees): torsional energy (kcal/mol)
-150: 0.0
-120: 1.6
-90: 3.4
-60: 3.2
-30: 1.9
0: 1.0
30: 0.6
60: 1.0
90: 2.6
120: 4.2
150: 2.9
180: 0.6

O=C(O)c1cc(=O)c2ccccc2o1

O1-C2-C4-C5 angle (degrees): torsional energy (kcal/mol)
-150: 0.8
-120: 3.3
-90: 5.3
-60: 3.6
-30: 1.0
0: 0.1
30: 1.0
60: 3.6
90: 5.3
120: 3.3
150: 0.8
180: 0.0

O=CCC(=O)F

C2-C3-C4-O5 angle (degrees): torsional energy (kcal/mol)
-150: 1.0
-120: 0.5
-90: 1.1
-60: 0.7
-30: 0.3
0: 0.0
30: 0.3
60: 0.7
90: 1.1
120: 0.5
150: 1.0
180: 1.7